Calculated positions (Å) and forces (eV/Å, ±0.009), a distorted molecule. Atoms in the order of the SMILES, hydrogens last

O=[N+]([O-])OCCc1ccccc1:

Energy above the relaxed shape: 0.411 eV

atom  x (Å)   y (Å)   z (Å)   Fx (eV/Å)  Fy (eV/Å)  Fz (eV/Å)
O1    -1.978  4.590   -0.056  -0.722     1.598      0.706
N2    -1.540  3.556   -0.358  1.228      -3.501     -2.106
O3    -1.855  2.773   -1.267  -0.092     1.286      1.166
O4    -0.394  3.137   0.392   -0.803     1.769      0.562
C5    0.108   1.880   0.056   0.036      -1.234     0.562
C6    -0.705  0.733   0.682   2.249      -0.876     -1.072
C7    -0.040  -0.630  0.306   -1.236     2.544      0.408
C8    -0.340  -1.210  -0.904  0.111      -0.688     -0.377
C9    0.282   -2.410  -1.249  0.734      0.402      1.845
C10   1.207   -3.014  -0.370  -1.336     1.200      -0.449
C11   1.456   -2.364  0.840   2.164      -2.489     -0.283
C12   0.886   -1.188  1.155   -0.462     1.024      0.976
H13   0.195   1.772   -0.995  -0.139     -0.144     -1.042
H14   1.118   1.919   0.433   0.290      -0.080     0.380
H15   -1.672  0.781   0.269   -1.318     -0.044     -0.270
H16   -0.712  0.850   1.740   -0.181     0.106      0.807
H17   -1.071  -0.767  -1.574  0.099      0.007      0.108
H18   0.024   -2.857  -2.145  -0.312     -0.913     -1.642
H19   1.645   -3.952  -0.628  0.313      -0.342     0.004
H20   2.216   -2.814  1.498   -0.547     0.281      -0.184
H21   1.123   -0.722  2.104   -0.076     0.093      -0.102